Conformers of C#CC[C@@H]1C(=O)N[C@@H]1[SiH3] (calculated, isolated molecules, atoms numbered as in the SMILES, hydrogens last, ±0.4 kJ/mol):

| conformer | shape | energy above the lowest (kJ/mol) |
| --- | --- | --- |
| 1 | C2-C3-C4-C5 167° | 0.00 |
| 2 | C2-C3-C4-C5 49° | 8.07 |
| 3 | C2-C3-C4-C5 -79° | 10.28 |